Computed isomers (gas phase, 298.15 K)

**C16H19BO3 (±1.3 kJ/mol)**

isomer: relative enthalpy (kJ/mol)
C[C@@H](CB(O)O)[C@H](Oc1ccccc1)c1ccccc1: 0.0
C[C@@H](CB(O)O)[C@@H](Oc1ccccc1)c1ccccc1: 6.5

**C13H14O2 (±1 kJ/mol)**

C#CC/C=C/[C@@H](O)c1ccc(OC)cc1: 0.0
C#CC/C=C\[C@@H](O)c1ccc(OC)cc1: 9.8

**C10H17FSi (±0.9 kJ/mol)**

C[Si](C)(C)[C@H]1C=C[C@@H](CF)C=C1: 0.0
C[Si](C)(C)[C@H]1C=C[C@H](CF)C=C1: 0.5

**C6H9BrO2 (±0.8 kJ/mol)**

O=C[C@@H](Br)CC[C@H]1CO1: 0.0
O=C[C@@H](Br)CC[C@@H]1CO1: 0.9

**C7H14O4 (±2 kJ/mol)**

CC(=O)OC(CCO)CCO: 0.0
COC[C@@H](CO)COC(C)=O: 37.6
COC[C@@H](CO)CC(=O)OC: 59.8

**C12H20F2N2O2 (±1.2 kJ/mol)**

FC(F)(O[C@@H]1CN[C@H]2CNCC[C@H]21)[C@@H]1CCCO1: 0.0
FC(F)(O[C@@H]1CN[C@@H]2CNCC[C@@H]21)[C@H]1CCCO1: 8.0
FC(F)(O[C@@H]1CN[C@H]2CNCC[C@@H]21)[C@H]1CCCO1: 11.6
FC(F)(O[C@@H]1CN[C@H]2CNCC[C@@H]21)[C@@H]1CCCO1: 13.3

**C4H4N4S (±1.7 kJ/mol)**

N#CCNC(=S)NC#N: 0.0
CN(C#N)c1cnsn1: 5.0
CSc1n[nH]nc1C#N: 43.4
N#Cc1nc(NN)cs1: 55.4
NCC#Cc1nnsn1: 179.0
C#Cc1nnsc1NN: 271.5

**C10H15N2O2P (±1 kJ/mol)**

CP(C)[C@@H]1CC[C@H](C(=O)N(C#N)C=O)C1: 0.0
CP(C)[C@@H]1CC[C@@H](C(=O)N(C#N)C=O)C1: 0.3